Conformers of CC(C)[SiH2]OCc1ccc(N)cc1, computed (isolated molecules, atoms numbered as in the SMILES, hydrogens last, machine-learned potential, ±0.4 kJ/mol):

conformer	shape	ΔE (kJ/mol)
1	C1-C2-Si4-O5 -178°; C2-Si4-O5-C6 -82°; Si4-O5-C6-C7 56°; O5-C6-C7-C8 -105°; C9-C10-N11-H27 157°	0.00
2	C1-C2-Si4-O5 -179°; C2-Si4-O5-C6 -82°; Si4-O5-C6-C7 55°; O5-C6-C7-C8 -103°; C9-C10-N11-H27 -26°	0.04
3	C1-C2-Si4-O5 -51°; C2-Si4-O5-C6 -105°; Si4-O5-C6-C7 73°; O5-C6-C7-C8 70°; C9-C10-N11-H27 157°	3.20
4	C1-C2-Si4-O5 62°; C2-Si4-O5-C6 -111°; Si4-O5-C6-C7 77°; O5-C6-C7-C8 -102°; C9-C10-N11-H27 -26°	3.95